# Deprotonation enthalpies of CC(C)(C)c1ccc(C#N)[nH]1, calculated (gas phase, 298.15 K, machine-learned potential, ±0.5 kcal/mol)

{"ion_formed": "CC(C)(C)c1ccc(C#N)[n-]1", "atom": "N", "deprotonation_enthalpy_kcal_per_mol": 337.4}